Calculated tautomers (gas phase, 298.15 K, from a machine-learned potential, ±0.02 eV)

tautomer A: tautomer B, ΔH (A to B) (eV), ΔG (A to B) (eV), B at equilibrium (%)
- CC(C)(C)CC(=O)CC=O: CC(C)(C)CC(=O)C=CO, -0.207, -0.157, >99
- CC(C)(C)CC(=O)CC=O: CC(C)(C)C=C(O)CC=O, 0.423, 0.429, <1
- CC(C)(C)CC(=O)CC=O: CC(C)(C)CC(O)=CC=O, -0.199, -0.144, >99
- CC(C)(C)CC(=O)CC=O: CC(C)(C)C=C(O)C=CO, 0.588, 0.627, <1
- CC(=O)OCC(=O)c1cccc(S(C)(=O)=O)c1: C=C(O)OC=C(O)c1cccc(S(C)(=O)=O)c1, 1.503, 1.508, <1
- CC(=O)OCC(=O)c1cccc(S(C)(=O)=O)c1: CC(=O)OC=C(O)c1cccc(S(C)(=O)=O)c1, 0.376, 0.353, <1
- CC(=O)OCC(=O)c1cccc(S(C)(=O)=O)c1: C=C(O)OCC(=O)c1cccc(S(C)(=O)=O)c1, 1.190, 1.254, <1
- CC(=O)Nc1ccncc1CN: CC(O)=Nc1ccncc1CN, 0.594, 0.597, <1
- CC(=O)Nc1ccncc1CN: C=C(O)N=c1cc[nH]cc1CN, 1.551, 1.573, <1
- CC(=O)Nc1ccncc1CN: CC(=O)N=c1cc[nH]cc1CN, 0.780, 0.779, <1
- CC(=O)Nc1ccncc1CN: C=C(O)Nc1ccncc1CN, 1.033, 1.064, <1